# Electron affinities of radicals, computed (isolated molecules, 298.15 K, from a machine-learned potential, ±0.02 eV)

{"radical": "C=C[C](C=O)c1ccc([N+](=O)[O-])cc1", "anion": "C=C[C-](C=O)c1ccc([N+](=O)[O-])cc1", "electron_affinity_ev": 2.787}
{"radical": "[CH2]C(=O)CC(CO)CC=O", "anion": "[CH2-]C(=O)CC(CO)CC=O", "electron_affinity_ev": 2.705}
{"radical": "CC(=O)[CH]C(CO)CC=O", "anion": "CC(=O)[CH-]C(CO)CC=O", "electron_affinity_ev": 2.589}
{"radical": "CC(=O)CC([CH]C=O)CO", "anion": "CC(=O)CC([CH-]C=O)CO", "electron_affinity_ev": 2.581}
{"radical": "[CH2]C(=O)NC1CC(=O)N(N)C1", "anion": "[CH2-]C(=O)NC1CC(=O)N(N)C1", "electron_affinity_ev": 1.922}
{"radical": "CC(=O)[N]C1CC(=O)N(N)C1", "anion": "CC(=O)[N-]C1CC(=O)N(N)C1", "electron_affinity_ev": 3.161}
{"radical": "CC(=O)NC1[CH]C(=O)N(N)C1", "anion": "CC(=O)NC1[CH-]C(=O)N(N)C1", "electron_affinity_ev": 2.138}
{"radical": "CC(=O)NC1CC(=O)N([NH])C1", "anion": "CC(=O)NC1CC(=O)N([NH-])C1", "electron_affinity_ev": 1.266}
{"radical": "N#C[C](CCN)CCO", "anion": "N#C[C-](CCN)CCO", "electron_affinity_ev": 1.505}
{"radical": "N#CC(CCN)CC[O]", "anion": "N#CC(CCN)CC[O-]", "electron_affinity_ev": 2.599}
{"radical": "N#Cn1cnnc1B([O])OC(=Cc1onnc1Cl)C(O)=CC(F)F", "anion": "N#Cn1cnnc1B([O-])OC(=Cc1onnc1Cl)C(O)=CC(F)F", "electron_affinity_ev": 4.971}
{"radical": "[CH2]C(=O)NC1CCC(OC(C)=O)C1", "anion": "[CH2-]C(=O)NC1CCC(OC(C)=O)C1", "electron_affinity_ev": 1.694}
{"radical": "CC(=O)[N]C1CCC(OC(C)=O)C1", "anion": "CC(=O)[N-]C1CCC(OC(C)=O)C1", "electron_affinity_ev": 2.853}
{"radical": "[CH2]C(=O)OC1CCC(NC(C)=O)C1", "anion": "[CH2-]C(=O)OC1CCC(NC(C)=O)C1", "electron_affinity_ev": 2.371}